# Geometry and vibrations, computed (isolated molecules, Å, at the energy minimum)

## CS(=O)(=O)c1cc(-c2ccco2)n[nH]1, C8H8N2O3S

22
CS(=O)(=O)c1cc(-c2ccco2)n[nH]1 C8H8N2O3S
O -1.149 0.709 -2.394
O 3.690 -0.190 0.987
C 0.676 0.072 -0.216
H 2.470 -2.644 0.481
N 0.086 0.252 1.892
C -0.642 0.552 -0.070
C -2.829 1.436 -1.110
H 0.113 0.280 2.898
H 1.226 -0.097 -1.123
H -1.979 1.010 -4.263
C 1.107 -0.103 1.081
C -3.210 1.562 -2.482
C 2.515 -2.429 1.545
S 2.602 -0.682 1.770
H 3.429 -2.831 1.977
H 1.643 -2.811 2.066
H -3.396 1.695 -0.235
H -4.138 1.940 -2.872
C -1.573 0.915 -1.116
N -0.988 0.663 1.219
O 2.507 -0.407 3.174
C -2.160 1.110 -3.210

Vibrational wavenumbers, cm⁻¹: 36, 48, 78, 87, 138, 173, 218, 252, 280, 319, 369, 408, 440, 496, 507, 577, 596, 606, 656, 688, 722, 750, 785, 829, 842, 886, 899, 906, 971, 979, 981, 1025, 1028, 1074, 1105, 1160, 1181, 1203, 1226, 1264, 1287, 1356, 1382, 1389, 1427, 1439, 1459, 1461, 1484, 1548, 1570, 1669, 3060, 3166, 3179, 3263, 3276, 3283, 3295, 3648
Zero-point energy: 421 kJ/mol
Entropy at 298.15 K (vibrations below 60 cm^-1 counted as 60): 464.9 J/(mol K)
Rotational constants (GHz): 1.988, 0.288, 0.266

## CS(=O)(=O)c1cc(C#N)[nH]n1, C5H5N3O2S

16
CS(=O)(=O)c1cc(C#N)[nH]n1 C5H5N3O2S
C -2.979 -1.078 1.551
H 1.551 1.979 -1.316
H 3.224 1.463 -0.949
H -2.848 0.685 -0.554
C 2.184 1.423 -0.631
O 2.415 -0.994 0.327
C -1.870 -0.662 0.769
S 1.730 -0.277 -0.705
C 0.037 -0.253 -0.215
N -2.004 0.233 -0.247
H 2.079 1.774 0.390
C -0.534 -1.002 0.825
N -3.893 -1.406 2.182
O 1.807 -0.702 -2.066
N -0.854 0.495 -0.861
H -0.045 -1.679 1.500

Vibrational wavenumbers, cm⁻¹: 30, 91, 106, 173, 188, 216, 280, 316, 339, 412, 472, 508, 542, 546, 586, 626, 676, 707, 786, 859, 969, 980, 997, 1034, 1121, 1186, 1225, 1290, 1354, 1392, 1393, 1442, 1458, 1462, 1464, 1580, 2293, 3062, 3169, 3182, 3293, 3653
Zero-point energy: 284 kJ/mol
Entropy at 298.15 K (vibrations below 60 cm^-1 counted as 60): 418.2 J/(mol K)
Rotational constants (GHz): 2.771, 0.532, 0.494

## CS(=O)(=O)c1cc(C(F)F)n[nH]1, C5H6F2N2O2S

18
CS(=O)(=O)c1cc(C(F)F)n[nH]1 C5H6F2N2O2S
C -0.082 0.641 0.744
C -1.363 0.236 1.161
N -1.649 -1.006 0.771
C 0.393 -0.454 0.059
C 1.723 0.110 -2.293
H -0.499 -2.336 -0.271
H 1.616 1.168 -2.073
O 1.873 -2.177 -1.070
H 2.639 -0.074 -2.851
H -3.251 0.400 2.162
F -1.834 1.446 3.102
S 1.896 -0.773 -0.778
N -0.573 -1.401 0.095
C -2.373 1.000 1.939
H 0.422 1.572 0.929
O 2.962 -0.182 -0.037
F -2.763 2.103 1.245
H 0.862 -0.274 -2.833

Vibrational wavenumbers, cm⁻¹: 24, 53, 79, 104, 154, 197, 219, 282, 312, 332, 413, 430, 459, 512, 564, 603, 616, 692, 736, 785, 805, 849, 971, 980, 997, 1025, 1097, 1114, 1148, 1185, 1208, 1292, 1355, 1358, 1380, 1392, 1442, 1459, 1460, 1484, 1507, 1580, 3061, 3128, 3167, 3179, 3283, 3644
Zero-point energy: 324 kJ/mol
Entropy at 298.15 K (vibrations below 60 cm^-1 counted as 60): 446.4 J/(mol K)
Rotational constants (GHz): 1.987, 0.407, 0.391

## CS(=O)(=O)c1cc(CF)[nH]n1, C5H7FN2O2S

18
CS(=O)(=O)c1cc(CF)[nH]n1 C5H7FN2O2S
C -1.856 -2.227 -1.352
S 1.595 1.601 0.080
H -0.803 -2.248 1.210
H -0.390 0.370 -2.035
N 0.378 -0.604 1.032
F -2.675 -2.823 -0.405
O 1.190 2.484 -0.974
C -0.298 -0.140 -1.094
C -0.922 -1.292 -0.671
H -2.480 -1.693 -2.066
H 1.883 3.173 1.743
O 2.942 1.125 0.142
N -0.485 -1.526 0.589
C 0.501 0.228 0.004
H -1.321 -3.026 -1.864
C 1.202 2.333 1.633
H 1.369 1.595 2.412
H 0.170 2.669 1.616

Vibrational wavenumbers, cm⁻¹: 20, 29, 96, 129, 184, 210, 252, 262, 323, 353, 422, 464, 518, 570, 594, 664, 706, 743, 785, 834, 970, 979, 998, 1032, 1036, 1066, 1134, 1179, 1210, 1262, 1315, 1353, 1378, 1383, 1427, 1446, 1457, 1464, 1493, 1519, 1611, 3064, 3073, 3131, 3171, 3183, 3284, 3662
Zero-point energy: 344 kJ/mol
Entropy at 298.15 K (vibrations below 60 cm^-1 counted as 60): 431.3 J/(mol K)
Rotational constants (GHz): 2.773, 0.484, 0.456